Conformers (calculated, isolated molecules, atoms numbered as in the SMILES, hydrogens last, machine-learned potential, ±0.1 kcal/mol)

COC(=O)/C=N\Cc1ccncc1

conformer	shape	energy above the lowest (kcal/mol)
1	C1-O2-C3-O4 0°; O2-C3-C5-N6 177°; C5-N6-C7-C8 -177°; N6-C7-C8-C9 -4°	0.00
2	C1-O2-C3-O4 -1°; O2-C3-C5-N6 -163°; C5-N6-C7-C8 -103°; N6-C7-C8-C9 -69°	0.35
3	C1-O2-C3-O4 0°; O2-C3-C5-N6 -166°; C5-N6-C7-C8 -98°; N6-C7-C8-C9 119°	0.39
4	C1-O2-C3-O4 -1°; O2-C3-C5-N6 41°; C5-N6-C7-C8 -103°; N6-C7-C8-C9 -34°	2.31

COC(=O)C/N=C/B(O)O

conformer	shape	energy above the lowest (kcal/mol)
1	C1-O2-C3-O4 2°; O2-C3-C5-N6 -158°; C3-C5-N6-C7 -109°; N6-C7-B8-O9 179°; C7-B8-O9-H17 180°; hydrogen bond O10-H···N6 2.29 Å	0.00
2	C1-O2-C3-O4 1°; O2-C3-C5-N6 44°; C3-C5-N6-C7 -118°; N6-C7-B8-O9 180°; C7-B8-O9-H17 180°; hydrogen bond O10-H···N6 2.29 Å	0.35
3	C1-O2-C3-O4 -2°; O2-C3-C5-N6 -84°; C3-C5-N6-C7 -118°; N6-C7-B8-O9 0°; C7-B8-O9-H17 0°; hydrogen bond O9-H···N6 2.29 Å	0.64

COC(=O)C/N=C/Br

conformer	shape	energy above the lowest (kcal/mol)
1	C1-O2-C3-O4 1°; O2-C3-C5-N6 -153°; C3-C5-N6-C7 -71°	0.00
2	C1-O2-C3-O4 2°; O2-C3-C5-N6 46°; C3-C5-N6-C7 -115°	0.34
3	C1-O2-C3-O4 177°; O2-C3-C5-N6 -73°; C3-C5-N6-C7 -108°	6.83
4	C1-O2-C3-O4 179°; O2-C3-C5-N6 -165°; C3-C5-N6-C7 -63°	8.05

COC(=O)C/N=C/C(C)(C)C

conformer	shape	energy above the lowest (kcal/mol)
1	C1-O2-C3-O4 -1°; O2-C3-C5-N6 152°; C3-C5-N6-C7 104°; N6-C7-C8-C9 -121°	0.00
2	C1-O2-C3-O4 1°; O2-C3-C5-N6 -147°; C3-C5-N6-C7 -94°; N6-C7-C8-C9 124°	0.02
3	C1-O2-C3-O4 1°; O2-C3-C5-N6 -153°; C3-C5-N6-C7 -93°; N6-C7-C8-C9 4°	0.02
4	C1-O2-C3-O4 1°; O2-C3-C5-N6 46°; C3-C5-N6-C7 -115°; N6-C7-C8-C9 -118°	0.46

COC(=O)C/N=C\C(C)(C)C

conformer	shape	energy above the lowest (kcal/mol)
1	C1-O2-C3-O4 -1°; O2-C3-C5-N6 154°; C3-C5-N6-C7 81°; N6-C7-C8-C9 131°	0.00
2	C1-O2-C3-O4 1°; O2-C3-C5-N6 -163°; C3-C5-N6-C7 -99°; N6-C7-C8-C9 170°	0.31
3	C1-O2-C3-O4 0°; O2-C3-C5-N6 0°; C3-C5-N6-C7 -97°; N6-C7-C8-C9 -74°	1.06
4	C1-O2-C3-O4 0°; O2-C3-C5-N6 12°; C3-C5-N6-C7 -102°; N6-C7-C8-C9 -72°	1.08

COC(=O)C/N=C\C1CC1

conformer	shape	energy above the lowest (kcal/mol)
1	C1-O2-C3-O4 1°; O2-C3-C5-N6 -155°; C3-C5-N6-C7 -78°; N6-C7-C8-C9 148°	0.00
2	C1-O2-C3-O4 -1°; O2-C3-C5-N6 159°; C3-C5-N6-C7 76°; N6-C7-C8-C9 146°	0.01
3	C1-O2-C3-O4 -1°; O2-C3-C5-N6 -29°; C3-C5-N6-C7 -64°; N6-C7-C8-C9 140°	1.26